Electron affinities of radicals (calculated, isolated molecules, 298.15 K, ±2 kJ/mol):

{"radical": "[CH2]C(=O)NN1CC1", "anion": "[CH2-]C(=O)NN1CC1", "electron_affinity_kj_per_mol": 165.3}
{"radical": "[CH2]C(=O)NC1CN1S(C)=O", "anion": "[CH2-]C(=O)NC1CN1S(C)=O", "electron_affinity_kj_per_mol": 200.6}
{"radical": "CC(=O)[N]N1CC1", "anion": "CC(=O)[N-]N1CC1", "electron_affinity_kj_per_mol": 209.6}
{"radical": "[CH2]S(=O)N1CC1NC(C)=O", "anion": "[CH2-]S(=O)N1CC1NC(C)=O", "electron_affinity_kj_per_mol": 223.5}
{"radical": "CC(=O)[N]C1CN1S(C)=O", "anion": "CC(=O)[N-]C1CN1S(C)=O", "electron_affinity_kj_per_mol": 308.8}